**Deprotonation enthalpies (computed, gas phase, 298.15 K, from a machine-learned potential, ±0.6 kcal/mol)**

**N#Cc1ccc(C2NC(=O)C2C(=O)O)cc1**

| ion formed | atom | deprotonation enthalpy (kcal/mol) |
| --- | --- | --- |
| N#Cc1ccc(C2NC(=O)C2C(=O)[O-])cc1 | O | 328.4 |
| N#Cc1ccc(C2[N-]C(=O)C2C(=O)O)cc1 | N | 329.0 |
| N#Cc1ccc(C2NC(=O)[C-]2C(=O)O)cc1 | C | 331.3 |

**C=CCOC(=O)CC1CC1**

| ion formed | atom | deprotonation enthalpy (kcal/mol) |
| --- | --- | --- |
| C=CCOC(=O)[CH-]C1CC1 | C | 367.6 |

**CNC(=O)c1cccc(SC)c1**

| ion formed | atom | deprotonation enthalpy (kcal/mol) |
| --- | --- | --- |
| C[N-]C(=O)c1cccc(SC)c1 | N | 351.7 |

**C=COC(=O)CCCO**

| ion formed | atom | deprotonation enthalpy (kcal/mol) |
| --- | --- | --- |
| C=COC(=O)[CH-]CCO | C | 352.7 |
| C=COC(=O)CCC[O-] | O | 369.2 |

**COC(=O)C1CCCC(C(N)=O)O1**

| ion formed | atom | deprotonation enthalpy (kcal/mol) |
| --- | --- | --- |
| COC(=O)[C-]1CCCC(C(N)=O)O1 | C | 358.1 |
| COC(=O)C1CCCC(C([NH-])=O)O1 | N | 361.0 |
| COC(=O)C1CCC[C-](C(N)=O)O1 | C | 372.9 |

**OCc1ccc2ccc(Cl)cc2n1**

| ion formed | atom | deprotonation enthalpy (kcal/mol) |
| --- | --- | --- |
| [O-]Cc1ccc2ccc(Cl)cc2n1 | O | 364.9 |

**OCc1nc(Cc2ccccc2)cs1**

| ion formed | atom | deprotonation enthalpy (kcal/mol) |
| --- | --- | --- |
| [O-]Cc1nc(Cc2ccccc2)cs1 | O | 361.9 |